# Reaction enthalpies from bond strengths, calculated (isolated molecules, 298.15 K, bond dissociation enthalpies in kJ/mol, ±2 kJ/mol)

CC(=O)CC(Cl)CCO + hydrogen bromide, Br → OCCC(Cl)Br + acetone, CC(C)=O
Broken: C-C in CC(=O)CC(Cl)CCO 348.7, Br-H in hydrogen bromide, Br 364.7
Formed: C-Br in OCCC(Cl)Br 276.5, C-H in acetone, CC(C)=O 403.2
ΔH = 713.4 - 679.7 = 33.7 kJ/mol